Conformers (computed, isolated molecules, atoms numbered as in the SMILES, hydrogens last, ±0.4 kJ/mol):

**C=C[C@@H](CC(C)=O)O/C=C/c1ccco1**

conformer: shape | ΔE (kJ/mol)
1: C1-C2-C3-C4 -111°; C2-C3-C4-C5 -173°; C3-C4-C5-C6 -120°; C2-C3-O8-C9 80°; C3-O8-C9-C10 -7° | 0.0
2: C1-C2-C3-C4 -120°; C2-C3-C4-C5 -72°; C3-C4-C5-C6 165°; C2-C3-O8-C9 159°; C3-O8-C9-C10 -2° | 1.1
3: C1-C2-C3-C4 103°; C2-C3-C4-C5 -81°; C3-C4-C5-C6 147°; C2-C3-O8-C9 162°; C3-O8-C9-C10 -3° | 1.2
4: C1-C2-C3-C4 -113°; C2-C3-C4-C5 180°; C3-C4-C5-C6 41°; C2-C3-O8-C9 82°; C3-O8-C9-C10 -6° | 3.2
5: C1-C2-C3-C4 14°; C2-C3-C4-C5 -87°; C3-C4-C5-C6 154°; C2-C3-O8-C9 159°; C3-O8-C9-C10 -2° | 4.2

**C=C[C@@H](CC(C)=O)O/C=C\c1ccco1**

1: C1-C2-C3-C4 119°; C2-C3-C4-C5 -175°; C3-C4-C5-C6 -120°; C2-C3-O8-C9 74°; C3-O8-C9-C10 -176° | 0.0
2: C1-C2-C3-C4 112°; C2-C3-C4-C5 -179°; C3-C4-C5-C6 -114°; C2-C3-O8-C9 147°; C3-O8-C9-C10 160° | 2.5
3: C1-C2-C3-C4 8°; C2-C3-C4-C5 -178°; C3-C4-C5-C6 -115°; C2-C3-O8-C9 144°; C3-O8-C9-C10 158° | 3.6
4: C1-C2-C3-C4 103°; C2-C3-C4-C5 -72°; C3-C4-C5-C6 145°; C2-C3-O8-C9 162°; C3-O8-C9-C10 165° | 5.3
5: C1-C2-C3-C4 -129°; C2-C3-C4-C5 51°; C3-C4-C5-C6 63°; C2-C3-O8-C9 165°; C3-O8-C9-C10 165° | 5.7